Boat cut from zinc sulfide, Zn11S11, heated, 1.5 ps at each temperature, computed:

| temperature (K) | bonds left from before heating | pieces | outcome |
| --- | --- | --- | --- |
| 300 | 100% | 1 | bends but holds |
| 700 | 86% | 1 | bends but holds |
| 1100 | 79% | 1 | rearranges |
| 1600 | 76% | 1 | rearranges |
| 2200 | 66% | 1 | loses its order |